Conformers, calculated (gas phase, atoms numbered as in the SMILES, hydrogens last, ±0.1 kcal/mol)

O=C(N[C@@H]1CCCc2nccnc2C1)C1CCC1

conformer	shape	relative energy (kcal/mol)
1	O1-C2-N3-C4 1°; C2-N3-C4-C5 -72°; O1-C2-C15-C16 82°	0.00
2	O1-C2-N3-C4 -1°; C2-N3-C4-C5 68°; O1-C2-C15-C16 55°	1.37
3	O1-C2-N3-C4 2°; C2-N3-C4-C5 -79°; O1-C2-C15-C16 -72°	1.43
4	O1-C2-N3-C4 0°; C2-N3-C4-C5 -77°; O1-C2-C15-C16 -23°	1.47
5	O1-C2-N3-C4 0°; C2-N3-C4-C5 67°; O1-C2-C15-C16 133°	2.23

COC(=O)c1ccc(OC[C@@H](OC)c2nc(C(C)=O)n[nH]2)cc1

conformer	shape	relative energy (kcal/mol)
1	C1-O2-C3-O4 0°; O2-C3-C5-C6 179°; C7-C8-O9-C10 4°; C8-O9-C10-C11 76°; O9-C10-C11-O12 87°	0.00
2	C1-O2-C3-O4 0°; O2-C3-C5-C6 -2°; C7-C8-O9-C10 -177°; C8-O9-C10-C11 77°; O9-C10-C11-O12 85°	0.00
3	C1-O2-C3-O4 0°; O2-C3-C5-C6 179°; C7-C8-O9-C10 4°; C8-O9-C10-C11 77°; O9-C10-C11-O12 83°	0.04
4	C1-O2-C3-O4 0°; O2-C3-C5-C6 -1°; C7-C8-O9-C10 2°; C8-O9-C10-C11 77°; O9-C10-C11-O12 87°	0.56
5	C1-O2-C3-O4 0°; O2-C3-C5-C6 -179°; C7-C8-O9-C10 4°; C8-O9-C10-C11 76°; O9-C10-C11-O12 86°	0.62